A distorted molecule, computed positions (Å), displacements from the relaxed shape (Å), forces (kcal/mol/Å, ±0.2) and work on the way back, half of force times distance (kcal/mol). Atoms in the order of the SMILES, hydrogens last

O=C[C@H](O)/C=C/[C@H]1CO1

| atom | x (Å) | y (Å) | z (Å) | dx (Å) | dy (Å) | dz (Å) | Fx (kcal/mol/Å) | Fy (kcal/mol/Å) | Fz (kcal/mol/Å) | work (kcal/mol) |
| --- | --- | --- | --- | --- | --- | --- | --- | --- | --- | --- |
| O1 | 1.755 | -1.452 | -2.753 | 0.034 | 0.034 | 0.080 | -12.2 | 16.0 | -30.7 | 1.2 |
| C2 | 0.778 | -0.727 | -2.603 | 0.039 | 0.129 | -0.081 | -29.3 | -98.8 | 23.9 | 7.9 |
| C3 | 0.950 | 0.261 | -1.523 | 0.131 | -0.049 | 0.038 | -299.8 | 34.0 | -82.3 | 22.0 |
| O4 | 2.041 | 0.667 | -1.214 | -0.094 | 0.178 | -0.084 | 276.4 | -32.8 | 17.9 | 16.7 |
| C5 | -0.162 | 0.028 | -0.438 | -0.018 | -0.048 | -0.008 | 36.5 | -9.9 | -7.2 | 0.1 |
| C6 | 0.106 | -0.180 | 0.845 | -0.133 | -0.116 | 0.009 | 210.4 | 40.7 | -118.1 | 16.9 |
| C7 | -0.774 | -0.180 | 1.819 | -0.057 | 0.108 | -0.122 | -16.9 | -150.8 | 214.3 | 20.7 |
| C8 | -1.589 | 0.772 | 2.483 | 0.048 | 0.006 | 0.100 | 2.4 | 79.8 | -94.2 | 4.4 |
| O9 | -2.104 | -0.359 | 1.712 | -0.004 | -0.026 | 0.116 | -79.6 | 46.7 | -39.7 | 2.8 |
| H10 | -0.433 | -1.145 | -2.955 | -0.175 | -0.039 | -0.036 | 80.7 | 38.5 | 16.2 | 8.1 |
| H11 | 0.304 | 1.145 | -2.137 | -0.178 | -0.049 | -0.014 | 24.9 | -21.9 | 23.8 | 1.8 |
| H12 | 2.817 | -0.154 | -1.694 | 0.159 | 0.026 | -0.102 | -72.4 | 69.0 | 42.5 | 7.0 |
| H13 | -1.187 | 0.099 | -0.702 | 0.010 | 0.083 | -0.020 | -16.9 | 0.1 | -15.8 | -0.1 |
| H14 | 1.442 | -0.129 | 1.103 | 0.152 | -0.123 | 0.013 | -101.1 | -6.7 | -10.1 | 7.3 |
| H15 | -0.595 | -1.116 | 2.584 | -0.170 | -0.087 | -0.092 | 25.4 | 49.0 | -28.0 | 3.0 |
| H16 | -1.909 | 0.772 | 3.459 | 0.083 | -0.006 | 0.054 | -3.4 | 1.8 | 47.7 | -1.1 |
| H17 | -1.474 | 1.815 | 1.866 | 0.138 | 0.098 | 0.001 | -25.2 | -54.7 | 39.6 | 4.4 |

Sum of the work: 123.1 kcal/mol. Energy above the relaxed shape: 136.8 kcal/mol